Computed conformers (isolated molecules, atoms numbered as in the SMILES, hydrogens last, machine-learned potential, ±0.1 kcal/mol):

CCSSCc1cccs1

| conformer | shape | relative energy (kcal/mol) |
| --- | --- | --- |
| 1 | C1-C2-S3-S4 63°; C2-S3-S4-C5 90°; S3-S4-C5-C6 -59°; S4-C5-C6-C7 103° | 0.00 |
| 2 | C1-C2-S3-S4 59°; C2-S3-S4-C5 88°; S3-S4-C5-C6 -62°; S4-C5-C6-C7 -70° | 0.78 |
| 3 | C1-C2-S3-S4 -178°; C2-S3-S4-C5 90°; S3-S4-C5-C6 -61°; S4-C5-C6-C7 -77° | 1.13 |
| 4 | C1-C2-S3-S4 69°; C2-S3-S4-C5 87°; S3-S4-C5-C6 64°; S4-C5-C6-C7 -98° | 2.17 |
| 5 | C1-C2-S3-S4 -68°; C2-S3-S4-C5 -88°; S3-S4-C5-C6 178°; S4-C5-C6-C7 83° | 2.37 |

CN(C)CSSCBr

| conformer | shape | relative energy (kcal/mol) |
| --- | --- | --- |
| 1 | C1-N2-C4-S5 -64°; N2-C4-S5-S6 -91°; C4-S5-S6-C7 -95°; S5-S6-C7-Br8 74° | 0.00 |
| 2 | C1-N2-C4-S5 168°; N2-C4-S5-S6 -69°; C4-S5-S6-C7 80°; S5-S6-C7-Br8 66° | 1.23 |
| 3 | C1-N2-C4-S5 -64°; N2-C4-S5-S6 92°; C4-S5-S6-C7 91°; S5-S6-C7-Br8 70° | 1.52 |
| 4 | C1-N2-C4-S5 66°; N2-C4-S5-S6 163°; C4-S5-S6-C7 94°; S5-S6-C7-Br8 -74° | 1.60 |
| 5 | C1-N2-C4-S5 65°; N2-C4-S5-S6 92°; C4-S5-S6-C7 92°; S5-S6-C7-Br8 180° | 1.77 |

CN(C)CSSCC(=O)O

| conformer | shape | relative energy (kcal/mol) |
| --- | --- | --- |
| 1 | C1-N2-C4-S5 -166°; N2-C4-S5-S6 69°; C4-S5-S6-C7 -91°; S5-S6-C7-C8 114°; S6-C7-C8-O9 120°; hydrogen bond O10-H···N2 1.75 Å | 0.00 |
| 2 | C1-N2-C4-S5 64°; N2-C4-S5-S6 90°; C4-S5-S6-C7 98°; S5-S6-C7-C8 -75°; S6-C7-C8-O9 -3° | 2.28 |
| 3 | C1-N2-C4-S5 171°; N2-C4-S5-S6 -33°; C4-S5-S6-C7 -81°; S5-S6-C7-C8 86°; S6-C7-C8-O9 176°; hydrogen bond O10-H···N2 1.91 Å | 2.71 |
| 4 | C1-N2-C4-S5 -159°; N2-C4-S5-S6 65°; C4-S5-S6-C7 -83°; S5-S6-C7-C8 90°; S6-C7-C8-O9 -144° | 2.77 |
| 5 | C1-N2-C4-S5 -69°; N2-C4-S5-S6 -68°; C4-S5-S6-C7 83°; S5-S6-C7-C8 60°; S6-C7-C8-O9 -105° | 2.97 |